Conformers of O=C(O)N(C(F)F)C1CC1, calculated (isolated molecules, atoms numbered as in the SMILES, hydrogens last, ±0.4 kJ/mol)

| conformer | shape | energy above the lowest (kJ/mol) |
| --- | --- | --- |
| 1 | O1-C2-O3-H11 1°; O1-C2-N4-C5 10°; C2-N4-C5-F6 -120°; C2-N4-C8-C9 70° | 0.0 |
| 2 | O1-C2-O3-H11 1°; O1-C2-N4-C5 -169°; C2-N4-C5-F6 -117°; C2-N4-C8-C9 135° | 3.4 |
| 3 | O1-C2-O3-H11 0°; O1-C2-N4-C5 178°; C2-N4-C5-F6 -120°; C2-N4-C8-C9 -37° | 12.9 |
| 4 | O1-C2-O3-H11 2°; O1-C2-N4-C5 -164°; C2-N4-C5-F6 54°; C2-N4-C8-C9 69° | 13.5 |
| 5 | O1-C2-O3-H11 177°; O1-C2-N4-C5 10°; C2-N4-C5-F6 -123°; C2-N4-C8-C9 138° | 14.2 |